Relaxed molecules, calculated positions (Å). Atoms in no particular order

H1: at (-0.153, 0.473, 0.873)
H2: at (-0.403, 2.754, -0.199)
C3: at (-0.799, 1.836, -0.617)
H4: at (1.136, 0.284, -2.652)
H5: at (-0.465, -2.519, -1.015)
H6: at (4.445, 1.386, 0.753)
C7: at (2.355, 1.021, 0.402)
C8: at (-1.854, 1.860, -1.429)
Cl9: at (-2.850, -0.363, 3.780)
C10: at (-0.315, -1.749, -0.257)
H11: at (-2.333, 2.794, -1.680)
H12: at (-2.670, -2.583, 3.018)
C13: at (-0.066, 0.591, -0.215)
C14: at (3.687, 1.144, 0.018)
H15: at (0.748, -1.766, 0.010)
C16: at (-3.002, -1.663, 2.545)
C17: at (1.405, 0.709, -0.561)
H18: at (2.072, 1.163, 1.436)
H19: at (-2.489, -0.455, 0.777)
H20: at (-2.248, 0.950, -1.856)
C21: at (-1.146, -2.055, 0.953)
H22: at (-0.849, -2.928, 1.526)
C23: at (-2.195, -1.332, 1.343)
O24: at (-0.654, -0.520, -0.865)
H25: at (-4.062, -1.729, 2.321)
N26: at (4.118, 0.971, -1.232)
C27: at (3.192, 0.667, -2.149)
C28: at (1.840, 0.529, -1.870)
H29: at (3.556, 0.529, -3.159)

Bonds of each atom but hydrogen, with their lengths:
C3: H2 1.084, C8 1.332, C13 1.500
C7: C14 1.392, C17 1.388, H18 1.081
C8: C3 1.332, H11 1.079, H20 1.080
Cl9: C16 1.800
C10: H5 1.091, H15 1.096, C21 1.499, O24 1.412
C13: H1 1.098, C3 1.500, C17 1.516, O24 1.415
C14: H6 1.083, C7 1.392, N26 1.333
C16: Cl9 1.800, H12 1.086, C23 1.485, H25 1.085
C17: C7 1.388, C13 1.516, C28 1.391
C21: C10 1.499, H22 1.086, C23 1.332
C23: C16 1.485, H19 1.084, C21 1.332
O24: C10 1.412, C13 1.415
N26: C14 1.333, C27 1.338
C27: N26 1.338, C28 1.387, H29 1.082
C28: H4 1.080, C17 1.391, C27 1.387

Double bonds: C3=C8, C21=C23
Aromatic bonds: C7:C14, C7:C17, C14:N26, C17:C28, N26:C27, C27:C28

C13 [C@@H]: H1, O24, C17 clockwise seen from C3
C21=C23 E: C10 and C16 on opposite sides

SMILES: C=C[C@@H](OC/C=C/CCl)c1ccncc1

Atoms in the order of the SMILES: C8, C3, C13, O24, C10, C21, C23, C16, Cl9, C17, C7, C14, N26, C27, C28


H1: at (2.136, -0.460, 2.766)
H2: at (1.472, -0.069, -1.270)
O3: at (1.086, 1.936, -1.589)
H4: at (-0.176, 0.315, -1.790)
N5: at (-1.541, -1.048, 0.215)
H6: at (-2.301, 0.798, -0.425)
C7: at (0.657, 0.660, -1.166)
H8: at (-3.456, -0.531, -0.401)
H9: at (-2.166, -2.294, 1.815)
H10: at (-2.972, 0.243, 1.120)
C11: at (1.797, -0.463, 1.730)
C12: at (-2.621, -0.080, 0.132)
H13: at (-1.204, -3.076, 0.547)
C14: at (1.530, 1.916, -2.924)
C15: at (-0.338, -0.581, 0.739)
C16: at (0.232, 0.747, 0.289)
H17: at (0.731, 1.596, -3.601)
C18: at (-1.971, -2.328, 0.734)
H19: at (0.373, -2.231, 1.934)
C20: at (1.417, 0.947, 1.246)
H21: at (2.614, -0.885, 1.135)
H22: at (2.382, 1.240, -3.047)
H23: at (-0.482, 1.567, 0.377)
H24: at (1.089, 1.541, 2.098)
H25: at (2.235, 1.480, 0.765)
H26: at (1.835, 2.926, -3.183)
C27: at (0.525, -1.240, 1.534)
H28: at (-2.883, -2.630, 0.223)

Bonds of each atom but hydrogen, with their lengths:
O3: C7 1.411, C14 1.407
N5: C12 1.453, C15 1.393, C18 1.447
C7: H2 1.098, O3 1.411, H4 1.096, C16 1.518
C11: H1 1.090, C20 1.538, H21 1.095, C27 1.503
C12: N5 1.453, H6 1.088, H8 1.088, H10 1.097
C14: O3 1.407, H17 1.095, H22 1.095, H26 1.086
C15: N5 1.393, C16 1.514, C27 1.346
C16: C7 1.518, C15 1.514, C20 1.536, H23 1.091
C18: N5 1.447, H9 1.099, H13 1.088, H28 1.088
C20: C11 1.538, C16 1.536, H24 1.089, H25 1.088
C27: C11 1.503, C15 1.346, H19 1.079

Double bond: C15=C27

SMILES: COC[C@@H]1CCC=C1N(C)C

Atoms in the order of the SMILES: C14, O3, C7, C16, C20, C11, C27, C15, N5, C12, C18


H1: at (-1.355, -0.860, 0.048)
H2: at (2.123, -0.295, 1.484)
C3: at (0.071, 0.316, 1.150)
C4: at (-1.065, 0.187, 0.134)
N5: at (-0.171, -0.848, -3.018)
C6: at (1.327, -0.428, 0.759)
Br7: at (1.031, -2.355, 0.671)
H8: at (-1.936, 0.726, 0.509)
N9: at (-0.419, -0.110, -2.185)
H10: at (-0.271, -0.028, 2.128)
H11: at (1.678, -0.145, -0.229)
H12: at (0.343, 1.370, 1.254)
H13: at (-0.645, 1.758, -1.478)
C14: at (-0.715, 0.713, -1.226)

Bonds of each atom but hydrogen, with their lengths:
C3: C4 1.530, C6 1.511, H10 1.092, H12 1.093
C4: H1 1.090, C3 1.530, H8 1.091, C14 1.500
N5: N9 1.140
C6: H2 1.085, C3 1.511, Br7 1.952, H11 1.086
Br7: C6 1.952
N9: N5 1.140, C14 1.298
C14: C4 1.500, N9 1.298, H13 1.077

Double bonds: N5=N9, N9=C14

SMILES: [N-]=[N+]=CCCCBr

Atoms in the order of the SMILES: N5, N9, C14, C4, C3, C6, Br7


C1: at (1.325, 0.215, -1.157)
C2: at (-2.159, -0.054, 1.775)
H3: at (-0.895, -2.249, 1.469)
C4: at (-0.410, -1.513, 0.832)
Cl5: at (3.426, -0.492, -2.681)
C6: at (2.255, 0.595, -2.041)
H7: at (2.342, 1.601, -2.421)
H8: at (0.637, -1.445, 1.125)
C9: at (-1.099, -0.186, 0.961)
H10: at (0.463, 2.171, -1.061)
C11: at (0.355, 1.169, -0.657)
H12: at (-1.248, 1.878, 0.430)
H13: at (1.312, -0.812, -0.832)
H14: at (-2.536, -0.890, 2.347)
H15: at (-0.445, -1.878, -0.196)
C16: at (-0.654, 0.994, 0.224)
H17: at (-2.669, 0.894, 1.882)

Bonds of each atom but hydrogen, with their lengths:
C1: C6 1.338, C11 1.449, H13 1.077
C2: C9 1.343, H14 1.081, H17 1.082
C4: H3 1.088, H8 1.089, C9 1.501, H15 1.091
Cl5: C6 1.721
C6: C1 1.338, Cl5 1.721, H7 1.079
C9: C2 1.343, C4 1.501, C16 1.461
C11: C1 1.449, H10 1.086, C16 1.351
C16: C9 1.461, C11 1.351, H12 1.085

Double bonds: C1=C6, C2=C9, C11=C16

C16=C11 Z: C9 and C1 on the same side
C1=C6 E: C11 and Cl5 on opposite sides

SMILES: C=C(C)/C=C\C=C\Cl

Atoms in the order of the SMILES: C2, C9, C4, C16, C11, C1, C6, Cl5


H1: at (0.107, 2.770, -1.415)
S2: at (0.808, -3.529, 0.459)
C3: at (-0.907, 0.772, -0.083)
C4: at (2.482, -3.209, 0.339)
H5: at (-1.569, -2.222, 1.488)
H6: at (-2.478, 2.154, 0.153)
C7: at (-0.893, 3.060, -1.083)
C8: at (-1.499, 1.962, -0.274)
H9: at (3.753, -1.474, 0.509)
C10: at (-1.522, -0.307, 0.664)
C11: at (2.755, -1.884, 0.531)
C12: at (0.435, -1.870, 0.761)
H13: at (-0.802, 3.971, -0.493)
H14: at (1.594, -0.063, 0.999)
C15: at (1.586, -1.119, 0.775)
H16: at (-2.555, -0.157, 0.954)
O17: at (-1.716, 3.418, -2.189)
C18: at (-0.949, -1.481, 0.995)
H19: at (3.174, -4.008, 0.133)
H20: at (0.067, 0.593, -0.523)
H21: at (-1.870, 2.622, -2.702)

Bonds of each atom but hydrogen, with their lengths:
S2: C4 1.709, C12 1.727
C3: C8 1.343, C10 1.449, H20 1.084
C4: S2 1.709, C11 1.366, H19 1.077
C7: H1 1.093, C8 1.492, H13 1.089, O17 1.424
C8: C3 1.343, H6 1.085, C7 1.492
C10: C3 1.449, H16 1.083, C18 1.348
C11: C4 1.366, H9 1.079, C15 1.418
C12: S2 1.727, C15 1.374, C18 1.457
C15: C11 1.418, C12 1.374, H14 1.080
O17: C7 1.424, H21 0.959
C18: H5 1.085, C10 1.348, C12 1.457

Double bonds: C3=C8, C10=C18
Aromatic bonds: S2:C4, S2:C12, C4:C11, C11:C15, C12:C15

C8=C3 E: C7 and C10 on opposite sides
C10=C18 Z: C3 and C12 on the same side

SMILES: OC/C=C/C=C\c1cccs1

Atoms in the order of the SMILES: O17, C7, C8, C3, C10, C18, C12, C15, C11, C4, S2


C1: at (-0.868, -0.263, 0.622)
C2: at (0.628, 0.258, -1.310)
Br3: at (-0.947, -0.421, 2.557)
H4: at (1.257, -0.638, 0.501)
H5: at (-1.595, 0.491, 0.346)
H6: at (1.624, 0.543, -1.693)
O7: at (-0.295, 0.086, -2.068)
H8: at (-1.178, -1.221, 0.221)
C9: at (0.528, 0.111, 0.184)
H10: at (0.847, 1.051, 0.640)

Bonds of each atom but hydrogen, with their lengths:
C1: Br3 1.943, H5 1.083, H8 1.084, C9 1.510
C2: H6 1.105, O7 1.207, C9 1.505
Br3: C1 1.943
O7: C2 1.207
C9: C1 1.510, C2 1.505, H4 1.092, H10 1.092

Double bond: C2=O7

SMILES: O=CCCBr

Atoms in the order of the SMILES: O7, C2, C9, C1, Br3


H1: at (-1.803, -0.060, -0.703)
H2: at (-0.730, -1.628, 3.158)
C3: at (-2.648, -1.252, 1.463)
H4: at (2.577, -0.101, -1.652)
C5: at (-0.314, -1.118, 2.292)
H6: at (1.555, 2.762, -2.214)
H7: at (-2.952, -1.744, 2.375)
C8: at (-1.003, -0.215, 0.013)
H9: at (0.128, -0.178, 2.624)
C10: at (-1.376, -0.875, 1.260)
H11: at (-0.254, 1.027, -2.240)
C12: at (0.235, 0.198, -0.295)
C13: at (1.666, 1.879, -1.602)
C14: at (0.575, 0.853, -1.567)
H15: at (-3.407, -1.072, 0.714)
H16: at (0.492, -1.730, 1.886)
C17: at (1.927, 0.555, -2.211)
H18: at (1.986, 0.476, -3.286)
F19: at (2.303, 2.160, -0.425)
H20: at (1.046, 0.059, 0.409)

Bonds of each atom but hydrogen, with their lengths:
C3: H7 1.080, C10 1.342, H15 1.081
C5: H2 1.088, H9 1.090, C10 1.501, H16 1.090
C8: H1 1.085, C10 1.459, C12 1.341
C10: C3 1.342, C5 1.501, C8 1.459
C12: C8 1.341, C14 1.471, H20 1.083
C13: H6 1.080, C14 1.498, C17 1.481, F19 1.368
C14: H11 1.082, C12 1.471, C13 1.498, C17 1.527
C17: H4 1.079, C13 1.481, C14 1.527, H18 1.080
F19: C13 1.368

Double bonds: C3=C10, C8=C12

C8=C12 E: C10 and C14 on opposite sides

SMILES: C=C(C)/C=C/[C@@H]1C[C@@H]1F

Atoms in the order of the SMILES: C3, C10, C5, C8, C12, C14, C17, C13, F19


H1: at (-0.605, 0.735, 1.986)
C2: at (-0.234, -0.746, -0.314)
C3: at (1.897, -0.178, -1.432)
N4: at (2.381, 0.436, -2.283)
C5: at (1.642, -2.416, -0.497)
C6: at (1.281, -0.931, -0.314)
F7: at (1.063, -3.162, 0.435)
H8: at (-2.700, 1.216, -1.059)
C9: at (-2.188, 0.973, -0.131)
H10: at (-1.764, 3.063, 0.356)
H11: at (-0.622, -1.323, 0.526)
C12: at (-0.669, 0.700, -0.194)
H13: at (-2.706, 0.147, 0.357)
C14: at (-1.893, 2.112, 0.870)
H15: at (-2.580, 2.246, 1.700)
F16: at (2.965, -2.585, -0.390)
F17: at (1.263, -2.866, -1.689)
H18: at (2.740, -0.563, 0.917)
C19: at (-0.534, 1.440, 1.157)
O20: at (1.780, -0.489, 0.920)
H21: at (-0.223, 1.297, -0.992)
H22: at (-0.630, -1.179, -1.234)
H23: at (0.339, 2.070, 1.304)

Bonds of each atom but hydrogen, with their lengths:
C2: C6 1.526, H11 1.090, C12 1.515, H22 1.091
C3: N4 1.156, C6 1.482
N4: C3 1.156
C5: C6 1.539, F7 1.327, F16 1.338, F17 1.329
C6: C2 1.526, C3 1.482, C5 1.539, O20 1.403
F7: C5 1.327
C9: H8 1.087, C12 1.545, H13 1.090, C14 1.545
C12: C2 1.515, C9 1.545, C19 1.546, H21 1.092
C14: C9 1.545, H10 1.089, H15 1.086, C19 1.543
F16: C5 1.338
F17: C5 1.329
C19: H1 1.091, C12 1.546, C14 1.543, H23 1.087
O20: C6 1.403, H18 0.963

Triple bond: C3#N4

SMILES: N#C[C@@](O)(CC1CCC1)C(F)(F)F

Atoms in the order of the SMILES: N4, C3, C6, O20, C2, C12, C19, C14, C9, C5, F16, F7, F17